**Calculated deprotonation enthalpy by substituent (gas phase, 298.15 K, ±0.5 kcal/mol)**

substituent,molecule,product,deprotonation enthalpy (kcal/mol)
bromo,N#CCOC(=O)NCBr,N#C[CH-]OC(=O)NCBr,360.6
chloro,N#CCOC(=O)NCCl,N#C[CH-]OC(=O)NCCl,361.8
trifluoromethyl,N#CCOC(=O)NCC(F)(F)F,N#C[CH-]OC(=O)NCC(F)(F)F,362.8
phenyl,N#CCOC(=O)NCc1ccccc1,N#C[CH-]OC(=O)NCc1ccccc1,366.4
cyclopropyl,N#CCOC(=O)NCC1CC1,N#C[CH-]OC(=O)NCC1CC1,368.2
acetamido,CC(=O)NCNC(=O)OCC#N,CC(=O)NCNC(=O)O[CH-]C#N,362.7
formyl,N#CCOC(=O)NCC=O,N#C[CH-]OC(=O)NCC=O,364.6
tert-butyl,CC(C)(C)CNC(=O)OCC#N,CC(C)(C)CNC(=O)O[CH-]C#N,368.3